Computed enthalpies of isomers of C10H14N4OS3 (isolated molecules, 298.15 K, ±0.8 kcal/mol):

{"isomer": "O=C(CCn1cnnn1)[C@@H]1C[C@@H]2CSCS[C@@H]2S1", "enthalpy_above_the_lowest_of_these_kcal_per_mol": 0.0}
{"isomer": "S/C(=N\\c1nnns1)[C@@H]1COC[C@@H]2CCS[C@@H]2C1", "enthalpy_above_the_lowest_of_these_kcal_per_mol": 15.7}